Conformers, calculated (isolated molecules, atoms numbered as in the SMILES, hydrogens last, machine-learned potential, ±0.4 kJ/mol)

**C[C@@H]1C[C@H]1c1ccc([N+](=O)[O-])cc1**

conformer	shape	ΔE (kJ/mol)
1	C3-C4-C5-C6 -148°; C7-C8-N9-O10 180°	0.0
2	C3-C4-C5-C6 126°; C7-C8-N9-O10 -180°	6.3

**CC(=O)N[C@@H]1C[C@@H](N(CC(F)F)c2cnnnc2)CCC[C@@H](Cl)N1**

conformer	shape	ΔE (kJ/mol)
1	C1-C2-N4-C5 174°; C2-N4-C5-C6 74°; C6-C7-N8-C9 86°; C7-N8-C9-C10 -109°; N8-C9-C10-F11 -170°; hydrogen bond N24-H···O3 2.19 Å	0.0
2	C1-C2-N4-C5 177°; C2-N4-C5-C6 71°; C6-C7-N8-C9 -107°; C7-N8-C9-C10 76°; N8-C9-C10-F11 63°; hydrogen bond N24-H···O3 2.22 Å	0.7
3	C1-C2-N4-C5 174°; C2-N4-C5-C6 73°; C6-C7-N8-C9 54°; C7-N8-C9-C10 -103°; N8-C9-C10-F11 174°	7.5
4	C1-C2-N4-C5 175°; C2-N4-C5-C6 -108°; C6-C7-N8-C9 57°; C7-N8-C9-C10 -118°; N8-C9-C10-F11 69°	11.4
5	C1-C2-N4-C5 174°; C2-N4-C5-C6 -107°; C6-C7-N8-C9 33°; C7-N8-C9-C10 93°; N8-C9-C10-F11 167°	16.9

**CC(=O)N[C@@H]1C[C@@H](N(CC(F)F)c2cnnnc2)CCC[C@H](Cl)N1**

conformer	shape	ΔE (kJ/mol)
1	C1-C2-N4-C5 176°; C2-N4-C5-C6 -84°; C6-C7-N8-C9 29°; C7-N8-C9-C10 -115°; N8-C9-C10-F11 -173°	0.0
2	C1-C2-N4-C5 -169°; C2-N4-C5-C6 -172°; C6-C7-N8-C9 83°; C7-N8-C9-C10 112°; N8-C9-C10-F11 52°	2.2
3	C1-C2-N4-C5 -169°; C2-N4-C5-C6 -70°; C6-C7-N8-C9 -92°; C7-N8-C9-C10 -95°; N8-C9-C10-F11 180°	3.3
4	C1-C2-N4-C5 177°; C2-N4-C5-C6 29°; C6-C7-N8-C9 76°; C7-N8-C9-C10 124°; N8-C9-C10-F11 -72°	8.5
5	C1-C2-N4-C5 177°; C2-N4-C5-C6 -155°; C6-C7-N8-C9 75°; C7-N8-C9-C10 112°; N8-C9-C10-F11 65°	9.5

**CC(=O)N[C@@H]1C[C@H](N(CC(F)F)c2cnnnc2)CCC[C@@H](Cl)N1**

conformer	shape	ΔE (kJ/mol)
1	C1-C2-N4-C5 -176°; C2-N4-C5-C6 -75°; C6-C7-N8-C9 -74°; C7-N8-C9-C10 -124°; N8-C9-C10-F11 -171°	0.0
2	C1-C2-N4-C5 -173°; C2-N4-C5-C6 -75°; C6-C7-N8-C9 121°; C7-N8-C9-C10 -89°; N8-C9-C10-F11 -67°	2.7
3	C1-C2-N4-C5 175°; C2-N4-C5-C6 -70°; C6-C7-N8-C9 121°; C7-N8-C9-C10 -74°; N8-C9-C10-F11 -163°	6.5
4	C1-C2-N4-C5 170°; C2-N4-C5-C6 -78°; C6-C7-N8-C9 103°; C7-N8-C9-C10 85°; N8-C9-C10-F11 65°	9.2
5	C1-C2-N4-C5 176°; C2-N4-C5-C6 -77°; C6-C7-N8-C9 -69°; C7-N8-C9-C10 121°; N8-C9-C10-F11 -71°	10.1

**CC(=O)N[C@@H]1C[C@H](N(CC(F)F)c2cnnnc2)CCC[C@H](Cl)N1**

conformer	shape	ΔE (kJ/mol)
1	C1-C2-N4-C5 -171°; C2-N4-C5-C6 -76°; C6-C7-N8-C9 87°; C7-N8-C9-C10 93°; N8-C9-C10-F11 61°	0.0
2	C1-C2-N4-C5 -172°; C2-N4-C5-C6 -76°; C6-C7-N8-C9 84°; C7-N8-C9-C10 92°; N8-C9-C10-F11 67°	4.7
3	C1-C2-N4-C5 171°; C2-N4-C5-C6 74°; C6-C7-N8-C9 88°; C7-N8-C9-C10 92°; N8-C9-C10-F11 -174°; hydrogen bond N24-H···O3 2.26 Å	8.2
4	C1-C2-N4-C5 172°; C2-N4-C5-C6 -80°; C6-C7-N8-C9 98°; C7-N8-C9-C10 -75°; N8-C9-C10-F11 -61°	17.1
5	C1-C2-N4-C5 176°; C2-N4-C5-C6 -72°; C6-C7-N8-C9 73°; C7-N8-C9-C10 87°; N8-C9-C10-F11 -70°	21.4

**O/N=C/[C@@H]1CCc2ccnnc21**

conformer	shape	ΔE (kJ/mol)
1	H13-O1-N2-C3 180°; N2-C3-C4-C5 0°	0.0
2	H13-O1-N2-C3 -179°; N2-C3-C4-C5 -12°	1.6
3	H13-O1-N2-C3 178°; N2-C3-C4-C5 -111°	2.6
4	H13-O1-N2-C3 178°; N2-C3-C4-C5 -119°	7.0